**Conformers, computed (isolated molecules, atoms numbered as in the SMILES, hydrogens last, from a machine-learned potential, ±0.1 kcal/mol)**

O=C(O)CC(=O)CC(=O)[N+](=O)[O-]:

conformer  shape                                                                                     energy above the lowest (kcal/mol)
1          O1-C2-O3-H13 0°; O1-C2-C4-C5 12°; C2-C4-C5-O6 125°; C4-C5-C7-C8 -142°; C5-C7-C8-O9 -122°  0.00
2          O1-C2-O3-H13 1°; O1-C2-C4-C5 32°; C2-C4-C5-O6 141°; C4-C5-C7-C8 -37°; C5-C7-C8-O9 -33°    0.24
3          O1-C2-O3-H13 -3°; O1-C2-C4-C5 76°; C2-C4-C5-O6 125°; C4-C5-C7-C8 147°; C5-C7-C8-O9 122°   0.42

O=C(/C=C/Cc1ccccc1)CCO:

conformer  shape                                                                                                                          energy above the lowest (kcal/mol)
1          O1-C2-C3-C4 179°; C3-C4-C5-C6 -120°; C4-C5-C6-C7 65°; O1-C2-C12-C13 5°; C2-C12-C13-O14 -64°; hydrogen bond O14-H···O1 2.13 Å   0.00
2          O1-C2-C3-C4 177°; C3-C4-C5-C6 -3°; C4-C5-C6-C7 90°; O1-C2-C12-C13 5°; C2-C12-C13-O14 -64°; hydrogen bond O14-H···O1 2.14 Å     0.04
3          O1-C2-C3-C4 -178°; C3-C4-C5-C6 122°; C4-C5-C6-C7 -80°; O1-C2-C12-C13 -5°; C2-C12-C13-O14 64°; hydrogen bond O14-H···O1 2.14 Å  0.06
4          O1-C2-C3-C4 1°; C3-C4-C5-C6 121°; C4-C5-C6-C7 -69°; O1-C2-C12-C13 -5°; C2-C12-C13-O14 63°; hydrogen bond O14-H···O1 2.14 Å     0.58
5          O1-C2-C3-C4 -3°; C3-C4-C5-C6 118°; C4-C5-C6-C7 93°; O1-C2-C12-C13 3°; C2-C12-C13-O14 -63°; hydrogen bond O14-H···O1 2.15 Å     0.65

O=C(/C=C\Cc1ccccc1)CCO:

conformer  shape                                                                                                                         energy above the lowest (kcal/mol)
1          O1-C2-C3-C4 -17°; C3-C4-C5-C6 106°; C4-C5-C6-C7 -83°; O1-C2-C12-C13 6°; C2-C12-C13-O14 -64°; hydrogen bond O14-H···O1 2.14 Å  0.00
2          O1-C2-C3-C4 13°; C3-C4-C5-C6 128°; C4-C5-C6-C7 -66°; O1-C2-C12-C13 4°; C2-C12-C13-O14 -64°; hydrogen bond O14-H···O1 2.14 Å   0.51
3          O1-C2-C3-C4 -15°; C3-C4-C5-C6 -135°; C4-C5-C6-C7 81°; O1-C2-C12-C13 -4°; C2-C12-C13-O14 63°; hydrogen bond O14-H···O1 2.15 Å  0.52
4          O1-C2-C3-C4 11°; C3-C4-C5-C6 159°; C4-C5-C6-C7 105°; O1-C2-C12-C13 4°; C2-C12-C13-O14 -64°; hydrogen bond O14-H···O1 2.15 Å   0.62
5          O1-C2-C3-C4 -14°; C3-C4-C5-C6 104°; C4-C5-C6-C7 90°; O1-C2-C12-C13 2°; C2-C12-C13-O14 -179°                                   2.58